**Geometry (computed, gas phase, Å, at the energy minimum)**

40
C15H19N3O2S
H 1.5928 0.0023 -1.4967
C 2.9014 0.7392 1.2453
O -0.8014 1.6376 0.2058
C -2.0980 -0.8533 -1.1420
H 3.3148 -1.3431 -0.4264
C -3.7908 -2.4043 -1.8280
C 2.0015 1.9209 -0.6159
H 4.0034 1.1130 -0.5803
C -0.2280 0.6828 -0.7221
H 1.8989 -3.1714 -0.6248
H 1.4179 2.6413 -0.0410
N -4.2289 -0.0560 -1.9368
H 2.8630 -2.0084 1.1566
C 2.4790 -1.5177 0.2594
C 3.3245 1.6455 0.0899
H 2.1180 2.3179 -1.6237
O 1.4953 -2.3419 -0.3659
H 2.4500 1.3397 2.0353
H -5.6067 -1.4680 -2.5156
H 3.8310 2.5505 0.4212
C -1.5658 0.2581 2.1314
C -0.2175 2.0808 2.4949
H -0.4671 1.1659 -1.6736
H -2.7407 1.2030 -1.2806
N -1.5016 0.1848 3.4449
H -0.2062 -1.3824 -0.5636
C -3.0066 0.1682 -1.4496
H -2.1570 -0.4646 1.5911
C -4.6099 -1.3192 -2.1230
S -0.5723 1.4196 4.0171
H 0.3831 2.9635 2.3519
C 1.2894 0.5615 -0.6060
C 1.8396 -0.1967 0.6389
H 1.0485 -0.4068 1.3588
H -1.8539 -2.9907 -1.0950
N -0.8364 -0.5964 -0.6320
C -2.5208 -2.1715 -1.3317
C -0.8303 1.3220 1.5312
H 3.7312 0.1874 1.6891
H -4.1433 -3.4131 -1.9883
SMILES: OC[C@H]1CCC[C@@H]1[C@@H](Nc1cccnc1)Oc1cnsc1

31
C13H16O2
H -2.1122 -1.7252 0.0898
C -0.4088 2.5666 -2.7595
C -0.0316 -5.1616 2.7849
H 0.5747 4.8574 -0.9014
C 0.6530 3.9737 -1.5315
C -0.7179 0.4938 -0.2635
C 0.4069 -2.9862 1.9705
O 0.8361 -4.0459 2.6965
C -0.2948 -0.7014 0.5184
H 2.2346 -1.9725 2.4115
H -0.7961 4.7064 -2.9970
H -1.2360 3.1366 -0.8420
H 1.6938 3.6471 -1.5597
C -0.8248 -2.9278 1.3176
H -1.5182 -3.7529 1.3605
H 0.4855 -5.8926 3.3964
H 1.6314 0.0496 1.1338
O -1.8101 0.5324 -0.7980
H 0.4750 2.0155 0.6311
C 1.2867 -1.9042 1.8982
C 0.2450 1.6577 -0.3776
H -1.3781 2.2681 -3.1478
H 0.7256 4.2461 -3.7810
H -0.2293 -5.5846 1.7991
H 0.3498 1.8645 -3.1107
H 1.1892 1.2854 -0.7882
C 0.0539 4.0274 -2.9543
C -0.2837 2.7808 -1.2356
C 0.9369 -0.7769 1.1785
C -1.1618 -1.7879 0.6002
H -0.9745 -4.8894 3.2606
SMILES: COc1ccc(C(=O)CC2CCC2)cc1

24
C8H13NO2
H -2.3085 -0.2050 1.9500
H -1.5563 2.5965 -1.6431
O 0.1947 -1.7390 -2.1857
C -1.4311 0.4426 1.9324
C -1.2919 0.7321 -0.5137
O 1.0556 -0.7108 1.8139
H -2.3698 0.5824 -0.4174
N -0.6801 0.2415 0.7066
C -0.1798 2.9500 -0.1059
H 2.3760 -0.4721 -0.2590
H 0.9841 -3.8620 -1.0356
C 0.9317 -1.7366 -1.2234
H -1.7570 1.4805 1.9959
H -0.9846 0.1208 -1.3615
C 1.4902 -2.9951 -0.6234
C 1.3259 -0.4363 -0.5403
H 1.4017 -2.9635 0.4623
H -0.0233 3.9845 -0.3720
C 0.5607 -0.3043 0.7720
H 2.5551 -3.0499 -0.8546
C -1.0185 2.1828 -0.7977
H 1.1481 0.3945 -1.2170
H 0.3691 2.5623 0.7424
H -0.7919 0.2042 2.7749
SMILES: C=CCN(C)C(=O)CC(C)=O

47
C15H25F2NO2S2
C -0.4611 0.7216 -2.4296
H -1.6882 3.7984 0.3465
H 2.8757 -2.1859 2.6853
C -2.2455 2.4275 -1.2055
C -0.0889 2.7988 -2.4111
H 0.8161 -1.0874 -0.2097
C -0.6781 0.1194 0.7007
H -1.0202 5.7130 -0.9701
H -3.0559 4.3400 -0.6046
H -1.4869 -0.1403 0.0200
C -1.1437 4.7670 -1.4992
C 0.3592 -0.9923 0.7792
C -0.8590 1.8691 -1.4635
F -1.2572 -1.7332 3.1351
O 1.8777 -4.4972 -0.0854
H 1.6153 1.4123 -2.2246
S 1.3710 -4.6638 1.2409
H -1.6310 5.0025 -2.4501
H -0.3841 -2.9727 0.2444
C 1.4936 -0.7298 1.7695
H 3.4371 -5.3676 1.6400
H -1.1188 0.3060 1.6780
C 2.2009 -2.0788 1.8400
H 0.7587 -3.2487 2.9558
H -2.7932 2.4381 -2.1533
H 0.7777 4.7915 -2.5136
H 1.0790 -0.4664 2.7454
C 0.2317 4.1497 -1.8201
H 2.3221 -6.0242 2.7133
C -1.3907 -2.4969 2.0090
H -1.6015 -3.5191 2.3227
H 1.0526 1.5543 -3.9110
H 2.1450 0.0782 1.4427
C 1.0320 -3.0635 1.9159
S 0.0647 1.6703 0.1068
O 0.2222 -5.4780 1.4981
H 0.8359 4.0505 -0.9157
H -1.1871 0.6413 -3.2405
H -0.2750 -0.2657 -2.0130
C -0.1513 -2.4119 1.1511
H -0.7904 2.9778 -3.2363
H -2.8241 1.8314 -0.4966
C 0.7560 1.5917 -2.8656
H 2.7630 -2.2490 0.9202
F -2.4798 -2.0297 1.3444
C -2.0769 3.8627 -0.6704
N 2.6014 -5.2109 2.1842
SMILES: NS(=O)(=O)[C@H]1CC[C@H](CS[C@@]23CCCC[C@H]2CC3)[C@@H]1C(F)F

15
C4H3BrN2O3S2
C 2.2172 1.6857 -0.8945
H 2.9499 0.8857 -0.9041
S 0.9198 1.2844 0.2288
C -2.6461 -2.2246 0.8405
C -0.8712 -0.8972 0.1203
S -1.5954 -2.3282 -0.5126
O 1.4924 0.9113 1.4833
O 0.7588 -0.6656 -1.5676
H 2.6471 2.5985 -0.4870
C 0.2635 -0.2466 -0.5535
N -1.4074 -0.4510 1.2223
N -2.4425 -1.2213 1.6473
H 1.8034 1.8620 -1.8818
O -0.1013 2.2792 0.1330
Br -3.9883 -3.4723 1.1258
SMILES: CS(=O)(=O)C(=O)c1nnc(Br)s1

12
C3H7OP
H -0.3170 1.5012 0.9040
H 1.6556 0.1329 -0.4207
O -1.3842 -0.5708 -1.2149
H -0.0810 2.1108 -0.7259
H -0.2855 -2.2385 0.9944
P 0.9569 -1.5835 1.1340
C 0.8591 -0.6106 -0.4482
H -1.7219 1.7053 -0.1770
C -0.6755 1.4237 -0.1219
C -0.4918 0.0253 -0.6529
H 1.0505 -1.3095 -1.2606
H 0.4348 -0.5863 1.9898
SMILES: CC(=O)CP